**Computed acidities (isolated molecules, 298.15 K, ±2 kJ/mol)**

CCC=CCNC(C)=O

ion formed: atom | deprotonation enthalpy (kJ/mol)
CCC=CC[N-]C(C)=O: N | 1501.4
[CH2-]C(=O)NCC=CCC: C | 1571.5

CCC=CCO

CCC=CC[O-]: O | 1568.3

CCC=CCS(C)(=O)=O

CCC=C[CH-]S(C)(=O)=O: C | 1490.3
[CH2-]S(=O)(=O)CC=CCC: C | 1532.4